# Geometry and vibrations (calculated, isolated molecules, Å, at the energy minimum)

## C=C[C@@]1(C)C[C@@H](CC(=O)c2cccn2C=O)C[C@@H](S(N)(=O)=O)[C@H]1N, C16H23N3O4S

47
C16H23N3O4S
C 2.240 2.576 -1.714
C 0.946 2.590 -2.031
C -0.118 1.628 -1.569
C -0.689 0.974 -2.837
C 0.440 0.564 -0.619
C -0.634 -0.352 -0.032
C -0.028 -1.350 0.944
C 0.842 -2.399 0.276
O 0.845 -2.540 -0.937
C 1.643 -3.236 1.171
C 1.693 -3.204 2.547
C 2.590 -4.214 2.982
C 3.071 -4.837 1.864
N 2.502 -4.256 0.755
C 2.810 -4.672 -0.557
O 3.592 -5.561 -0.763
C -1.709 0.474 0.673
C -2.285 1.509 -0.283
S -3.672 2.390 0.410
N -3.081 2.963 1.831
O -4.678 1.437 0.771
O -3.993 3.444 -0.504
C -1.223 2.455 -0.852
N -0.730 3.341 0.206
H 2.663 1.836 -1.051
H 2.917 3.308 -2.129
H 0.589 3.357 -2.715
H 0.101 0.438 -3.361
H -1.485 0.264 -2.623
H -1.088 1.735 -3.508
H 1.184 -0.031 -1.149
H 0.961 1.054 0.213
H -1.097 -0.920 -0.841
H 0.556 -0.828 1.705
H -0.820 -1.884 1.478
H 1.137 -2.530 3.175
H 2.850 -4.452 3.998
H 3.769 -5.644 1.739
H 2.270 -4.109 -1.317
H -2.511 -0.167 1.040
H -1.283 0.977 1.546
H -2.777 0.996 -1.113
H -2.476 3.758 1.663
H -3.850 3.149 2.461
H -1.709 3.095 -1.590
H -0.143 2.826 0.852
H -0.131 4.045 -0.205

Harmonic vibrations (cm^-1): 17, 19, 36, 72, 78, 82, 97, 120, 131, 140, 142, 148, 167, 185, 190, 218, 228, 244, 247, 267, 275, 300, 313, 320, 320, 342, 359, 398, 427, 436, 443, 469, 483, 508, 522, 535, 550, 574, 609, 612, 656, 663, 700, 710, 759, 768, 775, 813, 828, 854, 864, 873, 889, 902, 919, 923, 934, 942, 959, 961, 980, 999, 1025, 1033, 1048, 1050, 1056, 1059, 1090, 1095, 1111, 1128, 1139, 1166, 1172, 1188, 1202, 1208, 1215, 1239, 1256, 1274, 1278, 1305, 1308, 1316, 1324, 1333, 1344, 1361, 1372, 1383, 1385, 1392, 1414, 1417, 1433, 1442, 1457, 1460, 1461, 1483, 1492, 1504, 1510, 1511, 1553, 1587, 1661, 1688, 1713, 1778, 2999, 3025, 3036, 3039, 3059, 3062, 3070, 3074, 3086, 3096, 3113, 3116, 3130, 3130, 3155, 3240, 3253, 3266, 3287, 3490, 3495, 3576, 3619
Zero-point energy: 1017.6 kJ/mol
Entropy at 298.15 K (vibrations below 60 cm^-1 counted as 60): 677.4 J/(mol K)
Rotational constants (GHz): 0.411, 0.101, 0.091

## C=C[C@@]1(C)CC[C@@H]2CCN[C@@H]2C1, C11H19N

31
C11H19N
C 0.708 -2.528 -1.860
C 0.960 -1.223 -1.764
C -0.005 -0.126 -1.385
C -0.399 0.599 -2.675
C -1.270 -0.634 -0.686
C -1.006 -1.239 0.691
C -0.175 -0.329 1.591
C -0.890 0.912 2.142
C 0.246 1.938 2.370
N 1.487 1.362 1.806
C 1.053 0.287 0.906
C 0.699 0.872 -0.456
H -0.258 -2.948 -1.617
H 1.472 -3.216 -2.193
H 1.954 -0.871 -2.030
H 0.484 0.965 -3.202
H -1.038 1.455 -2.449
H -0.938 -0.072 -3.343
H -1.953 0.215 -0.592
H -1.780 -1.362 -1.322
H -1.956 -1.475 1.177
H -0.473 -2.183 0.573
H 0.189 -0.914 2.440
H -1.437 0.689 3.056
H -1.612 1.294 1.419
H 0.396 2.161 3.425
H 0.023 2.880 1.870
H 2.015 0.943 2.561
H 1.858 -0.440 0.791
H 0.039 1.733 -0.314
H 1.608 1.253 -0.927

Harmonic vibrations (cm^-1): 89, 110, 119, 149, 207, 255, 270, 287, 324, 334, 366, 408, 423, 460, 544, 595, 635, 697, 704, 736, 798, 806, 853, 871, 900, 927, 933, 938, 957, 991, 996, 1001, 1027, 1031, 1052, 1077, 1095, 1110, 1131, 1146, 1159, 1174, 1241, 1247, 1255, 1274, 1290, 1308, 1326, 1331, 1335, 1347, 1362, 1374, 1385, 1396, 1405, 1408, 1454, 1467, 1485, 1491, 1498, 1499, 1502, 1512, 1527, 1687, 3016, 3021, 3022, 3026, 3039, 3050, 3056, 3062, 3064, 3076, 3085, 3091, 3100, 3108, 3112, 3119, 3150, 3236, 3522
Zero-point energy: 747.9 kJ/mol
Entropy at 298.15 K (vibrations below 60 cm^-1 counted as 60): 429.1 J/(mol K)
Rotational constants (GHz): 1.647, 0.691, 0.654

## C=C[C@@]1(C)CCCN1, C7H13N

21
C7H13N
C -0.514 2.255 0.064
C 0.308 1.347 0.587
C 0.653 0.004 -0.019
C 2.154 -0.062 -0.265
C 0.155 -1.114 0.903
C -1.339 -1.187 0.582
C -1.427 -0.772 -0.899
N -0.070 -0.322 -1.245
H -0.696 3.197 0.561
H -1.027 2.086 -0.874
H 0.797 1.564 1.532
H 2.422 -1.053 -0.627
H 2.450 0.674 -1.013
H 2.710 0.147 0.650
H 0.658 -2.040 0.621
H 0.358 -0.914 1.954
H -1.755 -2.176 0.758
H -1.887 -0.480 1.202
H -1.705 -1.609 -1.538
H -2.180 0.009 -1.030
H -0.067 0.443 -1.906

Harmonic vibrations (cm^-1): 66, 146, 172, 236, 290, 312, 324, 409, 508, 558, 636, 699, 719, 809, 838, 910, 924, 932, 940, 947, 1024, 1029, 1038, 1063, 1090, 1171, 1184, 1218, 1245, 1260, 1284, 1314, 1328, 1341, 1366, 1406, 1438, 1452, 1489, 1496, 1503, 1506, 1539, 1687, 3021, 3033, 3054, 3066, 3073, 3106, 3108, 3124, 3126, 3130, 3146, 3233, 3547
Zero-point energy: 500.1 kJ/mol
Entropy at 298.15 K (vibrations below 60 cm^-1 counted as 60): 369.4 J/(mol K)
Rotational constants (GHz): 2.563, 2.084, 1.666

## C=C[C@@]1(C)NCN(/C=N\OC(F)(F)F)[C@@H]1CC, C10H16F3N3O

33
C10H16F3N3O
C 2.036 0.295 -2.569
C 0.882 0.855 -2.215
C -0.328 0.103 -1.715
C -1.393 0.091 -2.800
N 0.039 -1.269 -1.348
C 0.658 -1.193 -0.041
N 0.110 0.038 0.578
C 0.739 0.746 1.543
N 1.543 0.378 2.478
O 1.711 -1.052 2.427
C 2.499 -1.424 3.459
F 1.979 -1.121 4.642
F 3.711 -0.886 3.404
F 2.621 -2.743 3.380
C -0.777 0.723 -0.366
C -2.244 0.510 -0.009
C -2.583 1.037 1.378
H 2.174 -0.775 -2.503
H 2.855 0.897 -2.936
H 0.755 1.929 -2.298
H -2.279 -0.461 -2.486
H -0.986 -0.378 -3.694
H -1.696 1.107 -3.053
H -0.806 -1.823 -1.291
H 1.738 -1.087 -0.127
H 0.434 -2.079 0.544
H 0.525 1.808 1.578
H -0.563 1.795 -0.344
H -2.864 1.012 -0.753
H -2.477 -0.557 -0.063
H -2.366 2.104 1.453
H -3.640 0.898 1.599
H -2.009 0.522 2.146

Harmonic vibrations (cm^-1): 21, 31, 53, 82, 84, 108, 134, 152, 166, 205, 214, 237, 258, 278, 294, 312, 329, 372, 383, 429, 439, 486, 511, 550, 588, 603, 631, 639, 682, 703, 752, 811, 818, 841, 865, 907, 915, 942, 945, 962, 966, 983, 1019, 1040, 1058, 1086, 1100, 1103, 1139, 1190, 1192, 1203, 1227, 1235, 1267, 1282, 1286, 1293, 1316, 1326, 1342, 1365, 1387, 1404, 1408, 1413, 1419, 1434, 1473, 1486, 1505, 1507, 1509, 1518, 1533, 1691, 1715, 3026, 3036, 3037, 3042, 3077, 3078, 3112, 3120, 3128, 3133, 3138, 3141, 3156, 3180, 3249, 3527
Zero-point energy: 701.8 kJ/mol
Entropy at 298.15 K (vibrations below 60 cm^-1 counted as 60): 552.8 J/(mol K)
Rotational constants (GHz): 0.805, 0.253, 0.220

## C=C[C@@]1(C)NCN(/C=N\OC(F)(F)F)[C@H]1CC, C10H16F3N3O

33
C10H16F3N3O
C 0.375 -3.868 0.074
C 0.637 -2.822 -0.706
C -0.101 -1.519 -0.689
C -0.928 -1.394 -1.969
N -0.991 -1.404 0.473
C -1.285 0.006 0.599
N -0.099 0.701 0.033
C -0.094 1.977 -0.417
N -0.806 3.000 -0.095
O -1.722 2.635 0.954
C -2.429 3.734 1.301
F -1.664 4.713 1.768
F -3.261 3.355 2.262
F -3.143 4.225 0.295
C 0.824 -0.280 -0.549
C 2.046 -0.499 0.336
C 2.840 0.778 0.567
H -0.421 -3.847 0.805
H 0.942 -4.782 -0.019
H 1.420 -2.898 -1.453
H -1.706 -2.154 -1.975
H -0.292 -1.531 -2.844
H -1.394 -0.411 -2.043
H -0.477 -1.703 1.294
H -1.457 0.276 1.636
H -2.165 0.273 0.017
H 0.654 2.216 -1.163
H 1.150 0.073 -1.532
H 2.684 -1.251 -0.132
H 1.724 -0.915 1.294
H 2.237 1.532 1.070
H 3.188 1.200 -0.378
H 3.715 0.584 1.184

Harmonic vibrations (cm^-1): 21, 32, 57, 79, 89, 96, 124, 147, 162, 197, 214, 226, 260, 270, 293, 311, 323, 351, 428, 434, 440, 470, 512, 552, 587, 592, 624, 631, 679, 702, 746, 809, 835, 860, 872, 903, 916, 942, 949, 958, 978, 982, 1026, 1041, 1050, 1058, 1099, 1120, 1150, 1170, 1192, 1208, 1230, 1235, 1269, 1282, 1286, 1295, 1307, 1328, 1344, 1364, 1387, 1400, 1406, 1407, 1419, 1461, 1473, 1482, 1499, 1504, 1507, 1517, 1541, 1693, 1715, 3028, 3035, 3038, 3041, 3071, 3080, 3111, 3115, 3126, 3138, 3146, 3147, 3158, 3181, 3246, 3505
Zero-point energy: 701.5 kJ/mol
Entropy at 298.15 K (vibrations below 60 cm^-1 counted as 60): 555.8 J/(mol K)
Rotational constants (GHz): 0.928, 0.227, 0.207

## C=C[C@@]1(C)c2ncncc2CC[C@@H]1CC(C)C, C15H22N2

39
C15H22N2
C -2.877 1.886 1.186
C -1.583 2.007 0.897
C -0.514 0.936 0.978
C 0.538 1.438 1.975
C -1.120 -0.368 1.458
N -1.302 -0.501 2.779
C -1.874 -1.622 3.205
N -2.300 -2.640 2.456
C -2.107 -2.494 1.147
C -1.514 -1.374 0.573
C -1.297 -1.287 -0.913
C -0.957 0.129 -1.359
C 0.092 0.755 -0.440
C 1.400 -0.045 -0.419
C 2.017 -0.336 -1.788
C 2.299 0.944 -2.566
C 3.301 -1.138 -1.607
H -3.540 2.736 1.102
H -3.309 0.953 1.521
H -1.205 2.974 0.577
H 1.289 0.678 2.182
H 1.035 2.319 1.566
H 0.063 1.703 2.916
H -2.012 -1.718 4.273
H -2.445 -3.310 0.516
H -0.486 -1.968 -1.185
H -2.186 -1.649 -1.432
H -1.858 0.743 -1.335
H -0.607 0.118 -2.392
H 0.316 1.761 -0.807
H 2.143 0.505 0.164
H 1.244 -0.992 0.107
H 1.321 -0.946 -2.370
H 2.801 0.721 -3.507
H 2.952 1.602 -1.987
H 1.388 1.495 -2.796
H 4.036 -0.556 -1.048
H 3.117 -2.061 -1.058
H 3.742 -1.397 -2.570

Harmonic vibrations (cm^-1): 43, 72, 76, 79, 94, 139, 173, 192, 233, 242, 261, 273, 281, 288, 302, 340, 352, 392, 408, 420, 432, 458, 464, 490, 543, 593, 628, 655, 695, 703, 805, 820, 831, 848, 868, 913, 932, 935, 936, 941, 962, 974, 988, 1000, 1010, 1020, 1048, 1064, 1098, 1105, 1136, 1138, 1151, 1180, 1194, 1200, 1206, 1226, 1237, 1243, 1276, 1283, 1314, 1316, 1339, 1356, 1369, 1381, 1383, 1390, 1406, 1406, 1409, 1423, 1436, 1451, 1478, 1482, 1492, 1492, 1497, 1502, 1506, 1511, 1515, 1519, 1596, 1624, 1684, 3015, 3020, 3024, 3026, 3027, 3028, 3038, 3055, 3066, 3074, 3096, 3098, 3102, 3108, 3112, 3119, 3125, 3148, 3149, 3150, 3186, 3238
Zero-point energy: 904.2 kJ/mol
Entropy at 298.15 K (vibrations below 60 cm^-1 counted as 60): 533.8 J/(mol K)
Rotational constants (GHz): 0.743, 0.348, 0.305